Distorted molecules: calculated positions (Å), displacements from the relaxed shape (Å), forces (eV/Å, ±0.009) and work on the way back, half of force times distance (eV); atoms in the order of the SMILES, hydrogens last

CC[C@H]1C(=O)N[C@@H]1S(C)(=O)=O

C1: at (-0.556, -0.857, 2.482); moved by (0.062, 0.017, 0.012); force (-3.204, -2.635, -0.308); work (0.124)
C2: at (0.736, -0.754, 1.785); moved by (-0.009, -0.089, -0.039); force (1.338, 6.132, 1.877); work (0.315)
C3: at (0.632, 0.155, 0.528); moved by (-0.015, 0.018, -0.013); force (0.225, 0.991, 1.529); work (0.003)
C4: at (2.021, 0.322, -0.290); moved by (0.071, 0.067, -0.018); force (-17.510, -6.703, -2.150); work (0.827)
O5: at (2.997, 0.672, -0.073); moved by (-0.053, -0.012, 0.000); force (16.498, 6.227, 3.194); work (0.475)
N6: at (1.397, -0.385, -1.312); moved by (0.022, -0.004, 0.041); force (-0.690, -0.160, -0.050); work (0.008)
C7: at (0.122, -0.624, -0.631); moved by (0.016, -0.001, 0.067); force (0.163, -0.487, -2.638); work (0.087)
S8: at (-1.266, 0.028, -1.616); moved by (0.040, -0.006, -0.044); force (-1.827, 0.080, 4.957); work (0.146)
C9: at (-0.930, 1.764, -1.693); moved by (0.033, 0.009, 0.088); force (-0.459, 0.959, -3.796); work (0.170)
O10: at (-2.439, -0.180, -0.724); moved by (0.001, -0.065, -0.016); force (1.927, 0.517, -1.852); work (0.001)
O11: at (-1.256, -0.530, -2.909); moved by (0.040, 0.042, -0.037); force (0.241, -0.406, -1.549); work (-0.025)
H12: at (-1.327, -1.394, 1.753); moved by (-0.017, -0.025, -0.034); force (1.226, 1.117, 1.551); work (0.051)
H13: at (-0.515, -1.501, 3.398); moved by (0.016, -0.017, 0.030); force (0.116, 0.445, -0.793); work (0.015)
H14: at (-1.024, 0.082, 2.802); moved by (0.039, 0.002, 0.052); force (0.425, -0.060, -0.383); work (0.002)
H15: at (1.213, -1.620, 1.499); moved by (-0.002, 0.008, -0.105); force (0.952, -2.063, -0.216); work (-0.002)
H16: at (1.402, -0.096, 2.559); moved by (-0.013, 0.042, 0.056); force (-0.804, -1.864, -1.837); work (0.085)
H17: at (0.128, 1.156, 0.660); moved by (-0.036, 0.058, -0.055); force (0.397, -1.225, 0.355); work (0.052)
H18: at (1.688, -0.755, -2.175); moved by (-0.076, 0.019, 0.020); force (0.608, -0.460, -1.122); work (0.039)
H19: at (-0.144, -1.699, -0.517); moved by (0.010, -0.030, 0.007); force (0.178, 0.686, 0.245); work (0.009)
H20: at (-0.995, 2.355, -0.790); moved by (0.044, 0.088, 0.037); force (0.006, -0.380, 0.216); work (0.013)
H21: at (-1.802, 2.099, -2.437); moved by (-0.071, -0.012, 0.025); force (1.849, -0.510, 1.595); work (0.043)
H22: at (0.061, 1.912, -2.281); moved by (0.041, 0.040, -0.053); force (-1.655, -0.203, 1.173); work (0.069)

Sum of the work: 2.505 eV. Energy above the relaxed shape: 2.394 eV

CO[C@](O)(CC1CC1)C(C)=O

C1: at (-1.195, 2.626, -1.463); moved by (-0.107, 0.032, -0.014); force (3.004, 0.456, 2.748); work (0.173)
O2: at (0.020, 2.113, -0.599); moved by (0.093, 0.133, 0.073); force (-3.812, -1.879, 0.193); work (0.295)
C3: at (-0.473, 0.882, 0.203); moved by (0.019, 0.057, 0.184); force (2.027, 0.220, -6.134); work (0.539)
O4: at (-1.638, 1.096, 0.867); moved by (-0.008, 0.032, 0.086); force (1.366, 0.665, 1.578); work (-0.073)
C5: at (0.911, 0.447, 0.758); moved by (0.246, 0.004, -0.173); force (-10.488, 2.736, 10.175); work (2.165)
C6: at (0.488, -0.743, 1.713); moved by (0.079, 0.087, 0.026); force (2.923, 1.748, -5.626); work (-0.118)
C7: at (1.530, -1.503, 2.217); moved by (-0.035, 0.079, -0.060); force (5.085, -1.642, 4.760); work (0.297)
C8: at (0.869, -2.011, 0.981); moved by (0.053, 0.146, -0.123); force (-3.242, -3.889, 3.401); work (0.579)
C9: at (-0.984, -0.348, -0.949); moved by (-0.165, -0.076, 0.068); force (17.587, 9.111, 1.354); work (1.751)
C10: at (0.331, -0.571, -1.889); moved by (0.130, 0.000, 0.185); force (-19.444, -1.501, -7.788); work (1.984)
O11: at (-1.881, -0.930, -1.063); moved by (0.027, -0.125, -0.072); force (-12.764, -7.021, -0.809); work (-0.296)
H12: at (-0.607, 3.460, -1.872); moved by (0.016, 0.018, 0.067); force (-0.987, -0.161, -0.552); work (0.028)
H13: at (-1.382, 1.805, -2.178); moved by (0.103, -0.110, 0.033); force (-0.663, 0.789, 0.395); work (0.071)
H14: at (-1.944, 3.025, -0.688); moved by (-0.036, 0.090, 0.132); force (0.665, -1.070, -1.767); work (0.177)
H15: at (-2.145, 0.484, 0.359); moved by (0.172, 0.005, -0.068); force (-1.876, -0.455, 0.331); work (0.174)
H16: at (0.724, 1.319, 1.739); moved by (-0.065, 0.036, 0.123); force (2.170, -1.516, -2.838); work (0.272)
H17: at (1.761, 0.243, 0.333); moved by (0.180, -0.121, -0.009); force (4.320, -0.153, -2.803); work (-0.411)
H18: at (-0.348, -0.833, 2.220); moved by (0.155, -0.002, -0.046); force (-4.123, 0.683, 1.917); work (0.364)
H19: at (1.404, -1.935, 3.323); moved by (-0.028, 0.111, 0.082); force (0.006, 0.347, -2.791); work (0.095)
H20: at (2.615, -1.111, 2.211); moved by (0.060, 0.081, 0.120); force (-1.772, -0.533, -0.462); work (0.102)
H21: at (1.425, -1.916, 0.083); moved by (0.103, 0.242, -0.067); force (-0.078, -0.581, -0.672); work (0.052)
H22: at (0.044, -2.992, 1.347); moved by (-0.130, 0.014, 0.071); force (2.877, 2.786, -2.068); work (0.241)
H23: at (-0.177, -1.538, -2.544); moved by (-0.144, -0.018, 0.002); force (2.412, 2.131, 1.807); work (0.191)
H24: at (0.186, 0.282, -2.884); moved by (0.024, 0.059, -0.064); force (0.058, -2.016, 2.874); work (0.151)
H25: at (1.185, -0.491, -1.799); moved by (-0.025, 0.086, -0.128); force (14.749, 0.745, 2.777); work (0.330)

Sum of the work: 9.133 eV. Energy above the relaxed shape: 9.722 eV